Bonds broken and formed (computed, isolated molecules, 298.15 K, bond dissociation enthalpies in kJ/mol, ±2 kJ/mol)

COCC(=O)c1cccc(C2CC2)c1 + O (water) -> COCO + O=Cc1cccc(C2CC2)c1: ΔH 34.4 kJ/mol
  broken: C-C in COCC(=O)c1cccc(C2CC2)c1 326.5, O-H in O (water) 496.4
  formed: C-O in COCO 408.7, C-H in O=Cc1cccc(C2CC2)c1 379.8

COCC(=O)c1cccc(C=O)c1 + S (hydrogen sulfide) -> O=CS + COCC(=O)c1ccccc1: ΔH 13.1 kJ/mol
  broken: C-C in COCC(=O)c1cccc(C=O)c1 413.5, S-H in S (hydrogen sulfide) 380.5
  formed: C-S in O=CS 309.2, C-H in COCC(=O)c1ccccc1 471.7

COCC(=O)c1cccc(CO)c1 + N (ammonia) -> NCO + COCC(=O)c1ccccc1: ΔH 23.6 kJ/mol
  broken: C-C in COCC(=O)c1cccc(CO)c1 415.4, N-H in N (ammonia) 448.6
  formed: C-N in NCO 368.7, C-H in COCC(=O)c1ccccc1 471.7